## Tautomers (computed, isolated molecules, 298.15 K, ±0.9 kcal/mol)

| tautomer A | tautomer B | ΔH (A to B) (kcal/mol) | ΔG (A to B) (kcal/mol) |
| --- | --- | --- | --- |
| CCOc1cnccc1NC(=O)c1cccc(S(C)(=O)=O)c1 | CCOc1c[nH]ccc1=NC(=O)c1cccc(S(C)(=O)=O)c1 | 18.2 | 18.4 |
| CCOc1cnccc1NC(=O)c1cccc(S(C)(=O)=O)c1 | CCOc1cnccc1N=C(O)c1cccc(S(C)(=O)=O)c1 | 13.2 | 13.0 |
| O=C(CCl)N(B(OCCO)OC(F)F)C1CNCC1F | OCCOB(OC(F)F)N(C(O)=CCl)C1CNCC1F | 18.8 | 17.3 |